Electron affinities of radicals, computed (isolated molecules, 298.15 K, ±2 kJ/mol)

radical	anion	electron affinity (kJ/mol)
CS(=O)(=O)[CH]N=CCC(F)(F)F	CS(=O)(=O)[CH-]N=CCC(F)(F)F	238.2
[CH2]S(=O)(=O)CN=CCBr	[CH2-]S(=O)(=O)CN=CCBr	242.3
[CH2]S(=O)(=O)CN=CCC(F)(F)F	[CH2-]S(=O)(=O)CN=CCC(F)(F)F	244.3
CS(=O)(=O)[CH]N=CCC(N)=O	CS(=O)(=O)[CH-]N=CCC(N)=O	251.8
[CH2]S(=O)(=O)CN=CCC(N)=O	[CH2-]S(=O)(=O)CN=CCC(N)=O	259.1
CS(=O)(=O)CN=C[CH]C(N)=O	CS(=O)(=O)CN=C[CH-]C(N)=O	278.7
CS(=O)(=O)CN=CCC([NH])=O	CS(=O)(=O)CN=CCC([NH-])=O	340.0